Reaction enthalpies from bond strengths, computed (isolated molecules, 298.15 K, bond dissociation enthalpies in kcal/mol, from a machine-learned potential, ±0.6 kcal/mol)

CCCN=CC1CCC1 + Cl → CCCN=CC1CCC1Cl + [H][H]; broken C-H in CCCN=CC1CCC1 100.6, Cl-H in Cl 103.0; formed C-Cl in CCCN=CC1CCC1Cl 87.7, H-H in [H][H] 104.1; ΔH 203.6 - 191.8 = 11.8 kcal/mol

C#CC1CCN(Cc2ccccc2)CC1 + Br → BrCc1ccccc1 + C#CC1CCNCC1; broken C-N in C#CC1CCN(Cc2ccccc2)CC1 70.0, Br-H in Br 87.2; formed C-Br in BrCc1ccccc1 58.5, N-H in C#CC1CCNCC1 95.1; ΔH 157.2 - 153.6 = 3.6 kcal/mol